Computed positions (nm), relaxed positions (nm), forces (kJ/mol/nm, ±9) and work on the way back, half of force times distance (kJ/mol), distorted molecules. Atoms in the order of the SMILES, hydrogens last

C=C(C)/C=C(\C)[Si](C)(C)C

atom,x (nm),y (nm),z (nm),x0 (nm),y0 (nm),z0 (nm),Fx (kJ/mol/nm),Fy (kJ/mol/nm),Fz (kJ/mol/nm),work (kJ/mol)
C1,0.0592,-0.2204,-0.2443,0.0689,-0.2130,-0.2469,9432,459,2896,43.7
C2,0.1425,-0.1584,-0.1405,0.1383,-0.1626,-0.1442,-3367,-1294,-2403,14.2
C3,0.2927,-0.1820,-0.1293,0.2868,-0.1821,-0.1319,-1968,-1842,3191,1.7
C4,0.0679,-0.0827,-0.0263,0.0754,-0.0891,-0.0329,6202,-5598,-1268,45.4
C5,-0.0190,0.0038,-0.0478,-0.0195,0.0066,-0.0388,-3765,4902,4510,28.1
C6,-0.0741,0.0548,-0.1659,-0.0789,0.0562,-0.1683,444,3373,-970,2.5
Si7,-0.0813,0.1037,0.1203,-0.0808,0.0869,0.1187,260,-7522,-898,64.0
C8,-0.2647,0.0818,0.1281,-0.2675,0.0752,0.1231,-890,-2625,-3325,18.2
C9,0.0076,-0.0048,0.2572,-0.0090,0.0025,0.2690,-11586,2168,1147,110.8
C10,-0.0201,0.2593,0.1089,-0.0313,0.2674,0.1191,-5425,7216,1532,67.4
H11,0.1037,-0.2782,-0.3264,0.1187,-0.2681,-0.3257,208,217,533,2.8
H12,-0.0326,-0.2009,-0.2589,-0.0383,-0.2029,-0.2530,-6404,1368,-235,16.2
H13,0.3547,-0.0926,-0.1355,0.3383,-0.0861,-0.1283,-103,-145,666,2.8
H14,0.3210,-0.2502,-0.2032,0.3262,-0.2399,-0.2153,543,-870,-1298,4.8
H15,0.2970,-0.2557,-0.0246,0.3106,-0.2346,-0.0392,596,2481,-2400,47.7
H16,0.1124,-0.1191,0.0677,0.1159,-0.1145,0.0648,-663,662,-36,0.4
H17,-0.0200,0.0444,-0.2515,-0.0149,0.0347,-0.2537,1959,-728,-2305,11.1
H18,-0.1614,0.0120,-0.1879,-0.1759,0.0095,-0.1868,-3623,-1697,-657,28.0
H19,-0.0950,0.1636,-0.1694,-0.0963,0.1639,-0.1642,21,-281,682,1.7
H20,-0.3116,0.1359,0.0337,-0.3123,0.1231,0.0358,742,-1250,1713,9.5
H21,-0.3103,0.1215,0.2114,-0.3074,0.1243,0.2119,-1045,895,1877,0.2
H22,-0.2962,-0.0419,0.1255,-0.3004,-0.0288,0.1246,954,3461,-123,20.7
H23,0.0976,0.0061,0.2700,0.0997,0.0100,0.2717,9165,724,1019,11.9
H24,-0.0346,-0.1023,0.2677,-0.0358,-0.1032,0.2721,208,-839,-497,-0.8
H25,-0.0446,0.0430,0.3581,-0.0476,0.0494,0.3597,1268,-748,-1934,-5.8
H26,-0.0685,0.3179,0.2244,-0.0719,0.3182,0.2067,1158,-1542,-3030,24.6
H27,0.0757,0.2768,0.1240,0.0772,0.2781,0.1213,4396,682,142,3.5
H28,-0.0705,0.3327,0.0297,-0.0683,0.3196,0.0307,1280,-1623,1472,12.8

Sum of the work: 588.2 kJ/mol. Energy above the relaxed shape: 613.2 kJ/mol

Clc1ccc(C2=C[C@H](c3ccncc3)C2)cc1

atom,x (nm),y (nm),z (nm),x0 (nm),y0 (nm),z0 (nm),Fx (kJ/mol/nm),Fy (kJ/mol/nm),Fz (kJ/mol/nm),work (kJ/mol)
Cl1,0.6486,0.0352,0.0349,0.6486,0.0352,0.0349,-7,-6,3,0.0
C2,0.4779,0.0071,0.0345,0.4779,0.0071,0.0345,-9,18,17,0.0
C3,0.3984,0.0675,0.1308,0.3984,0.0675,0.1308,25,-13,-21,0.0
C4,0.2613,0.0445,0.1292,0.2613,0.0445,0.1292,7,14,21,0.0
C5,0.2034,-0.0379,0.0327,0.2034,-0.0379,0.0327,-32,-1,10,0.0
C6,0.0595,-0.0597,0.0331,0.0595,-0.0597,0.0331,8,-6,-10,0.0
C7,-0.0276,-0.1264,-0.0450,-0.0276,-0.1264,-0.0450,8,-27,-31,0.0
C8,-0.1487,-0.0910,0.0389,-0.1487,-0.0910,0.0389,5,25,-7,0.0
C9,-0.2564,-0.0090,-0.0256,-0.2564,-0.0090,-0.0256,-840,-580,588,0.0
C10,-0.3907,-0.0288,0.0045,-0.3907,-0.0288,0.0045,1279,-972,682,0.0
C11,-0.4867,0.0526,-0.0547,-0.4867,0.0526,-0.0547,-2379,-6991,6179,0.0
N12,-0.4617,0.1388,-0.1302,-0.4583,0.1506,-0.1406,3783,9522,-8472,106.7
C13,-0.3290,0.1688,-0.1695,-0.3290,0.1688,-0.1695,-905,-1569,1423,0.0
C14,-0.2260,0.0929,-0.1158,-0.2260,0.0929,-0.1158,-336,964,-770,0.0
C15,-0.0474,-0.0114,0.1289,-0.0474,-0.0114,0.1289,5,-18,-7,0.0
C16,0.2859,-0.0979,-0.0630,0.2859,-0.0979,-0.0630,3,3,9,0.0
C17,0.4226,-0.0758,-0.0627,0.4226,-0.0758,-0.0627,27,-5,-17,0.0
H18,0.4434,0.1313,0.2053,0.4434,0.1313,0.2053,-6,2,2,0.0
H19,0.1986,0.0915,0.2039,0.1986,0.0915,0.2039,5,-9,-14,0.0
H20,-0.0179,-0.1848,-0.1355,-0.0179,-0.1848,-0.1355,4,5,11,0.0
H21,-0.1931,-0.1759,0.0909,-0.1931,-0.1759,0.0909,-5,3,4,0.0
H22,-0.4209,-0.1067,0.0734,-0.4209,-0.1067,0.0734,71,-17,10,0.0
H23,-0.5915,0.0385,-0.0317,-0.5915,0.0385,-0.0317,-235,-347,308,0.0
H24,-0.3070,0.2481,-0.2398,-0.3070,0.2481,-0.2398,-518,-24,78,0.0
H25,-0.1235,0.1127,-0.1440,-0.1235,0.1127,-0.1440,63,-2,-1,0.0
H26,-0.0393,-0.0475,0.2315,-0.0393,-0.0475,0.2315,-6,1,2,0.0
H27,-0.0649,0.0961,0.1293,-0.0649,0.0961,0.1293,0,26,6,0.0
H28,0.2426,-0.1626,-0.1381,0.2426,-0.1626,-0.1381,-10,-1,-8,0.0
H29,0.4867,-0.1220,-0.1364,0.4867,-0.1220,-0.1364,-7,4,5,0.0

Sum of the work: 106.7 kJ/mol. Energy above the relaxed shape: 92.1 kJ/mol

FC(F)(F)O/C=C/CS

atom,x (nm),y (nm),z (nm),x0 (nm),y0 (nm),z0 (nm),Fx (kJ/mol/nm),Fy (kJ/mol/nm),Fz (kJ/mol/nm),work (kJ/mol)
F1,-0.1639,0.1326,-0.2044,-0.1639,0.1326,-0.2044,14,-6,8,0.0
C2,-0.0518,0.0739,-0.2471,-0.0518,0.0739,-0.2471,-38,23,-50,0.0
F3,-0.0004,0.1467,-0.3441,-0.0004,0.1467,-0.3441,-3,-21,21,0.0
F4,-0.0871,-0.0449,-0.2966,-0.0871,-0.0449,-0.2966,11,1,5,0.0
O5,0.0403,0.0633,-0.1496,0.0403,0.0633,-0.1496,39,-52,42,0.0
C6,0.0018,-0.0106,-0.0387,0.0018,-0.0106,-0.0387,-114,30,-16,0.0
C7,0.0828,-0.0194,0.0658,0.0828,-0.0194,0.0658,40,250,466,0.0
C8,0.0453,-0.0966,0.1874,0.0453,-0.0966,0.1874,1058,-996,341,0.0
S9,0.0619,-0.0168,0.3503,0.0343,0.0084,0.3357,-3460,3051,-2117,101.6
H10,-0.0948,-0.0586,-0.0452,-0.0948,-0.0586,-0.0452,7,12,6,0.0
H11,0.1775,0.0329,0.0650,0.1775,0.0329,0.0650,4,-3,-19,0.0
H12,0.1221,-0.1697,0.2124,0.1221,-0.1697,0.2124,75,-629,-857,0.0
H13,-0.0482,-0.1502,0.1730,-0.0482,-0.1502,0.1730,-77,173,260,0.0
H14,-0.0577,0.0922,0.2867,-0.0577,0.0922,0.2867,2445,-1833,1910,0.0

Sum of the work: 101.6 kJ/mol. Energy above the relaxed shape: 136.0 kJ/mol